# Geometry (calculated, gas phase, Å, at the energy minimum)

22
C9H10BrNO
H -3.5969 -2.1242 -2.0999
H 2.1118 -2.0393 1.5181
H 2.7111 0.1550 2.4661
C -2.7618 -1.4995 -2.3874
C 0.2839 1.1402 0.3367
N -1.8785 -1.2775 -1.3128
H 1.3364 3.3946 1.2288
H -0.2227 2.0204 -0.0356
C 0.5796 -1.2516 0.2420
C -1.1414 -0.1192 -1.2331
H 0.3531 -2.2178 -0.1886
C 1.5856 -1.1518 1.1967
H -3.0754 -0.5511 -2.8027
C 1.6375 2.5847 1.8897
H 1.1385 2.7320 2.8482
C 1.2774 1.2497 1.3033
H -1.6170 -2.0564 -0.7368
C 1.9250 0.0864 1.7255
O -1.3717 0.8354 -1.9484
C -0.0777 -0.1004 -0.1865
Br -1.9068 -2.4711 -3.8843
H 2.7100 2.6615 2.0608
SMILES: Cc1cccc(C(=O)NCBr)c1

31
C15H14O2
C 3.9400 0.3164 0.2243
O -2.1502 -2.4351 -0.2172
H 4.0027 0.7773 -1.8729
H 3.5804 -0.0096 2.3150
H -3.3450 0.8908 -2.9549
C -0.9990 1.0635 -0.5162
H 4.9277 -0.1222 0.2406
O -1.0285 -2.2764 3.1400
H -1.4846 -3.9499 0.9125
H -2.7435 -1.8063 2.1792
C -1.9923 -1.1353 -0.6152
H -0.3482 2.2386 1.1462
H -0.2704 -2.6891 0.6534
C 2.1489 1.3826 -0.9848
H -1.7410 2.4815 -1.9385
C -0.0168 2.0143 0.1302
C 3.1841 0.3798 1.3877
C -2.7152 0.5716 -2.1364
C 1.3808 1.4512 0.1787
H -3.5028 -1.4355 -2.0995
C -1.8105 1.4688 -1.5650
C 1.9120 0.9463 1.3630
C -1.7348 -2.2563 2.1643
H 1.3277 0.9945 2.2735
H -0.4301 -0.5540 0.7594
C -1.0895 -0.2509 -0.0416
C -2.8125 -0.7253 -1.6685
C -1.3297 -2.8737 0.8415
H 1.7420 1.7658 -1.9122
C 3.4191 0.8223 -0.9639
H -0.0209 2.9544 -0.4226
SMILES: O=CCOc1cccc(Cc2ccccc2)c1

37
C16H17NO3
H -2.1633 1.2127 -1.3609
H -4.0857 -2.7600 0.8085
H -3.3513 -4.3379 0.3993
C -0.6447 -0.2329 -1.3892
H -1.8804 -0.5588 -3.8573
H 1.1814 -1.9677 4.3770
C 2.9025 3.0767 -0.3051
H 2.2904 3.9803 -0.2704
H 0.9298 1.8682 -1.6743
C -2.4706 -0.0317 -3.1109
H 3.1108 1.5934 1.9723
C -1.7472 -1.6013 0.8496
C 0.9704 -1.4796 3.4367
C -1.5782 0.6957 -2.1239
H 2.5730 -0.0798 3.6004
O -2.5165 -0.7713 0.4245
H -0.7816 -2.6763 3.0295
C 2.0704 1.9046 0.1398
H -3.0838 -0.7667 -2.5934
C 1.7441 -0.4369 3.0035
C -0.4349 -1.2780 1.4725
H 3.7204 3.2155 0.4099
C 2.2971 1.2737 1.3319
H 3.8356 3.7261 -2.0059
C 0.2415 0.3605 -0.3318
H -3.2837 -2.9801 -0.7591
C 0.4045 -0.2480 0.9534
C 1.4810 0.1969 1.7647
O -2.0135 -2.9096 0.8739
C -3.2733 -3.2626 0.2904
H -0.9807 1.4635 -2.6212
N 3.3423 2.9032 -1.6882
C -0.1337 -1.8915 2.6674
H 3.9869 2.1260 -1.7531
O -0.5677 -1.4172 -1.6453
H -3.1282 0.6715 -3.6186
C 1.0371 1.4193 -0.6965
SMILES: CCC(=O)c1cc(CN)cc2cccc(C(=O)OC)c12

22
C9H9ClO3
C -2.3761 1.2391 2.4542
H -1.2223 -1.9268 2.0138
H 1.0257 -0.5723 -4.3049
C 2.2544 -0.9403 -1.3363
H 0.0734 1.6992 0.1469
C -1.5314 1.8827 1.5590
H 2.2959 0.4129 -3.5449
H -2.9199 -0.6446 3.3135
C 1.3948 -0.1786 -3.3641
H 2.5657 -1.8518 -0.8388
H -3.1054 1.8110 3.0083
C -0.4778 -0.1956 1.0114
H 3.0774 -0.2361 -1.4668
O 0.6138 -2.2021 0.3439
H 0.6331 0.4561 -2.9113
Cl -1.6699 3.5945 1.3414
C 0.5218 -1.0059 0.2634
O 1.3240 -0.2341 -0.5035
C -2.2652 -0.1376 2.6199
O 1.6878 -1.2954 -2.5400
C -0.5782 1.1833 0.8343
C -1.3217 -0.8577 1.9005
SMILES: COCOC(=O)c1cccc(Cl)c1

41
C14H17BN2O6S
C 3.7342 -0.1347 1.1950
O 4.2467 -5.2825 -1.7723
H -2.0727 4.5919 -0.3001
C 2.5402 1.9358 2.0314
N -2.2455 2.0655 -0.1720
C 4.9306 -4.4410 -1.0042
O 3.4949 2.3737 2.6367
H -4.7239 -1.1713 -1.7647
B 4.5962 -2.3629 0.1494
H 6.3625 -3.0594 0.3833
C -2.9427 0.1056 -1.5670
C 3.5568 -1.2630 0.4387
C -2.2688 0.6101 -0.2648
H -1.3989 2.5201 -0.4663
O 6.0811 -4.6025 -0.6741
H -3.5107 4.7882 0.7190
H 0.0279 1.7034 0.8530
C -3.8862 -1.0069 -1.0910
H 1.5849 2.4851 2.0355
O 4.1489 -3.4200 -0.6722
H -3.6872 4.7216 -1.0278
N -4.3505 -0.5865 0.2293
C 2.5752 0.6815 1.2700
O 5.8330 -2.2958 0.6566
C -3.1523 -0.0554 0.8558
H -2.2113 -0.2218 -2.3059
C -3.3604 2.8402 -0.1040
H -2.5860 -0.8817 1.2889
H -3.3462 -1.9513 -0.9870
H -3.5265 0.9190 -1.9948
C 0.1692 0.7179 0.4284
C 1.5047 0.1555 0.5600
H -0.7368 -0.9204 -0.5171
H 4.6610 0.1140 1.6893
C -0.8679 0.0914 -0.1445
S 1.9495 -1.3213 -0.1911
H 4.8474 -6.0045 -1.9882
O -4.4831 2.3799 0.0324
H -3.3896 0.6531 1.6443
H -4.9761 0.2013 0.0983
C -3.1217 4.3280 -0.1863
SMILES: CC(=O)N[C@]1(/C=C/c2sc(B(O)OC(=O)O)cc2C=O)CCNC1